Computed reaction energies (gas phase, 298.15 K, ±0.03 eV)

reaction,ΔH (eV),Gibbs energy of reaction (eV),log10 K
CCC(N)C(=O)OC[N+](=O)[O-] + ClCl -> NC(CCCl)C(=O)OC[N+](=O)[O-] + Cl,-1.167,-1.118,18.9
CCC(N)C(=O)OC[N+](=O)[O-] + ClCl -> CC(Cl)C(N)C(=O)OC[N+](=O)[O-] + Cl,-1.340,-1.289,21.8
CN(C)COS(C)(=O)=O + ClCl -> CN(CCl)COS(C)(=O)=O + Cl,-1.400,-1.356,22.9
CN(C)COS(C)(=O)=O + N -> CN(C)CN + CS(=O)(=O)O,0.160,0.115,-1.9